Reaction enthalpies from bond strengths, computed (isolated molecules, 298.15 K, bond dissociation enthalpies in kJ/mol, ±1.8 kJ/mol)

NN=CBr + C → CC=NN + Br
Broken: C-Br in NN=CBr 320.3, C-H in C 438.0
Formed: C-C in CC=NN 392.5, Br-H in Br 364.7
ΔH = 758.3 - 757.2 = 1.1 kJ/mol

NN=CC(=O)O + Cl → O=C(O)Cl + C=NN
Broken: C-C in NN=CC(=O)O 408.0, Cl-H in Cl 431.1
Formed: C-Cl in O=C(O)Cl 352.0, C-H in C=NN 424.4
ΔH = 839.1 - 776.4 = 62.7 kJ/mol